**Geometry (computed, isolated molecules, Å, at the energy minimum)**

c1ccc(CS[C@H]2CC[C@H]3OCNC[C@H]32)cc1, C14H19NOS:

Rotational constants (GHz): 0.590, 0.373, 0.288

36
c1ccc(CS[C@H]2CC[C@H]3OCNC[C@H]32)cc1 C14H19NOS
C 0.17 -0.73 3.48
C 1.43 -0.87 2.93
C 1.60 -1.61 1.76
C 0.51 -2.20 1.13
C 0.69 -2.93 -0.17
S -0.13 -2.11 -1.58
C 0.60 -0.46 -1.48
C 0.62 0.22 -2.85
C 1.00 1.66 -2.52
C 0.45 1.93 -1.11
O -0.59 2.90 -1.19
C -1.33 2.85 0.02
N -2.16 1.67 0.11
C -1.60 0.55 -0.65
C -0.08 0.58 -0.56
C -0.76 -2.06 1.70
C -0.93 -1.33 2.87
H 0.03 -0.15 4.39
H 2.29 -0.42 3.41
H 2.59 -1.72 1.33
H 0.24 -3.92 -0.14
H 1.75 -3.04 -0.40
H 1.64 -0.59 -1.14
H 1.32 -0.27 -3.53
H -0.37 0.16 -3.30
H 2.08 1.77 -2.52
H 0.59 2.39 -3.22
H 1.23 2.32 -0.45
H -0.63 2.87 0.86
H -1.96 3.74 0.06
H -3.08 1.88 -0.26
H -1.89 0.60 -1.71
H -1.97 -0.39 -0.25
H 0.21 0.43 0.48
H -1.61 -2.51 1.21
H -1.92 -1.22 3.29

c1ccc(CS[C@H]2CC[C@H]3OCNC[C@@H]32)cc1, C14H19NOS:

Rotational constants (GHz): 0.749, 0.234, 0.227

36
c1ccc(CS[C@H]2CC[C@H]3OCNC[C@@H]32)cc1 C14H19NOS
C 0.25 -3.11 -3.13
C -0.18 -3.70 -1.94
C -1.10 -3.04 -1.13
C -1.60 -1.79 -1.50
C -2.59 -1.07 -0.63
S -1.91 -0.57 0.98
C -0.54 0.46 0.43
C -0.94 1.76 -0.32
C -0.05 2.89 0.26
C 1.03 2.12 0.99
O 1.74 2.86 1.95
C 2.67 1.98 2.59
N 2.09 0.83 3.23
C 1.25 0.05 2.32
C 0.27 0.96 1.61
C -1.16 -1.21 -2.68
C -0.24 -1.87 -3.50
H 0.96 -3.63 -3.76
H 0.19 -4.67 -1.65
H -1.43 -3.49 -0.20
H -3.43 -1.71 -0.38
H -2.98 -0.19 -1.14
H 0.10 -0.15 -0.21
H -0.79 1.65 -1.39
H -2.00 1.98 -0.16
H -0.60 3.49 0.99
H 0.34 3.56 -0.50
H 1.74 1.71 0.26
H 3.38 1.62 1.83
H 3.20 2.58 3.32
H 1.55 1.13 4.03
H 1.90 -0.43 1.58
H 0.76 -0.74 2.89
H -0.41 1.39 2.36
H -1.54 -0.24 -2.98
H 0.09 -1.41 -4.42

c1ccc(CS[C@H]2CC[C@@H]3OCNC[C@H]32)cc1, C14H19NOS:

Rotational constants (GHz): 0.842, 0.242, 0.224

36
c1ccc(CS[C@H]2CC[C@@H]3OCNC[C@H]32)cc1 C14H19NOS
C 3.97 1.89 -1.53
C 3.36 2.87 -0.74
C 1.98 2.90 -0.60
C 1.19 1.95 -1.26
C -0.31 1.97 -1.10
S -0.87 1.66 0.59
C -0.06 0.07 0.96
C -0.08 -0.13 2.51
C -0.93 -1.38 2.80
C -1.78 -1.47 1.55
O -2.42 -2.72 1.37
C -3.12 -2.69 0.12
N -2.29 -2.44 -1.02
C -1.52 -1.20 -0.90
C -0.79 -1.17 0.44
C 1.80 0.98 -2.04
C 3.19 0.95 -2.18
H 5.05 1.87 -1.64
H 3.97 3.61 -0.24
H 1.51 3.64 0.02
H -0.77 1.27 -1.79
H -0.70 2.96 -1.33
H 0.95 0.14 0.58
H 0.94 -0.23 2.89
H -0.51 0.75 2.99
H -0.31 -2.27 2.86
H -1.51 -1.29 3.71
H -2.54 -0.68 1.56
H -3.59 -3.66 0.02
H -3.88 -1.91 0.16
H -1.65 -3.22 -1.15
H -0.84 -1.12 -1.75
H -2.22 -0.36 -0.95
H -0.06 -2.00 0.44
H 1.19 0.25 -2.56
H 3.65 0.19 -2.80